Geometry (computed, gas phase, Å, at the energy minimum):

21
C9H9NO2
C -1.1368 -1.4566 -1.9113
O -1.7828 2.6361 0.3064
N -0.2736 0.5087 0.0923
H 1.9511 2.4051 1.7485
C 2.3068 0.3589 1.1028
C -0.2002 -1.7449 -0.7623
O -0.2001 3.7800 1.3843
C -0.5699 2.7712 0.8486
C 0.4346 -0.6150 -0.0536
H -2.2089 -1.2575 0.0097
H 2.2842 -1.6414 0.3116
H 3.3116 0.2897 1.4941
C 1.5702 1.5275 1.2501
H -2.0337 -2.9824 -0.5734
C -1.6874 -1.9618 -0.6199
C 1.7359 -0.7198 0.4454
H -1.2904 -0.4143 -2.1453
H -1.8115 1.7319 -0.0539
H 0.4160 -2.6279 -0.8459
C 0.2882 1.5423 0.7253
H -1.1032 -2.1296 -2.7537

Structure: O=C(O)c1cccc(C2CC2)n1

24
C11H11BrO
C 0.8534 2.5564 2.1061
H 0.9365 3.2609 2.9213
H 1.3296 2.3495 -1.2385
H 0.0249 1.2128 -2.6269
H 1.6134 -1.8612 -0.2993
C 1.0572 2.0423 -0.2382
H -1.5861 -2.1130 -1.7406
H 0.2034 0.9350 3.3523
H 0.7816 -2.2275 -1.8245
H 1.5013 3.9561 0.6109
C 0.4453 1.2508 2.3472
C 0.2119 0.1763 -2.3854
C 0.3383 0.3405 1.3011
Br -2.6854 -2.7960 1.8589
C 0.5014 -0.2215 -1.1398
C -2.6714 -2.5189 0.0042
O -0.3347 -2.2703 -0.0837
H 0.1527 -0.5390 -3.1945
C -1.5491 -2.2857 -0.6712
H 0.0026 -0.6663 1.5025
C 0.7079 -1.6896 -0.8767
H -3.6296 -2.5681 -0.4817
C 1.1644 2.9480 0.8075
C 0.6306 0.7285 -0.0110

Structure: C=C(CO/C=C\Br)c1ccccc1

23
C7H10O5S
O 0.6244 -0.6828 -0.9562
H -1.3173 1.6428 -4.9126
O -2.1715 -1.8519 2.9531
H -1.1053 2.4261 -3.3263
C -0.0204 0.6215 -3.5844
H -0.9707 -1.5622 5.6140
C -0.2785 -0.5600 1.1844
O -0.2893 -0.4945 -3.9299
H 1.5857 -1.0325 -2.6757
H 0.2400 -1.9360 4.3508
S -1.5768 -0.6339 3.5396
O 1.4491 0.9038 0.4269
H -0.9103 -1.3880 0.8938
C 1.4768 -0.2082 -1.9816
H 2.4144 0.1373 -1.5636
C 0.6938 -0.0081 0.2154
C -0.3904 -1.1641 4.7857
H 0.1833 2.5209 -4.5155
O 0.8970 0.9070 -2.6162
C -0.6092 1.8843 -4.1288
H 0.2409 0.8162 2.7107
H 0.1972 -0.3089 5.1146
C -0.3628 -0.0288 2.4019

Structure: CC(=O)OCOC(=O)/C=C/[S@](C)=O

23
C7H10O5S
H 1.1716 -1.5287 -1.6972
H 0.2090 -0.9432 -3.1191
H 0.7561 1.6170 3.7066
C 0.2803 -1.0180 -2.0410
O 3.2388 2.6065 2.8844
O -2.1173 -0.8617 -3.1334
H 0.0818 2.5711 -0.5453
O 1.2637 -0.3708 0.3416
H 1.3142 3.4399 1.4020
O -0.8095 -1.7375 -1.5161
H -3.1484 -2.1001 -0.4673
C -1.9947 -1.5635 -2.1694
H 0.7267 0.0990 2.7294
H -4.0113 -2.1959 -2.0257
C -3.0709 -2.3722 -1.5174
O 0.2646 0.3170 -1.5677
H -2.8085 -3.4270 -1.5661
C 0.7850 0.5050 -0.3352
C 1.3424 0.8111 3.2714
S 2.5500 1.5276 2.1413
C 1.3581 2.3933 1.1203
H 1.9224 0.3101 4.0427
C 0.6958 1.9209 0.0612

Structure: CC(=O)OCOC(=O)/C=C\[S@](C)=O

35
C11H15F3N4O2
C -1.6736 1.9957 2.0111
F -3.8818 1.5047 3.5157
C 1.4572 -1.6214 -1.5199
H 0.0099 -2.9218 -2.4142
H -1.9434 4.7876 3.7827
H 2.2655 0.1010 -2.5377
H -3.4084 1.0813 1.2087
N 0.4487 -0.8955 -0.7793
H -0.5284 -1.0954 -0.9181
C -0.3519 1.7489 1.7192
O 2.8103 -1.5688 -3.5372
H -0.5442 3.6940 3.8461
H 2.8909 -3.9112 -2.2015
H 0.9342 -0.7101 -3.3972
H 2.3447 -1.6879 -0.8893
C -0.4020 0.7344 0.7448
H 1.5908 -4.6696 -3.1181
H 1.4377 -2.6909 -4.5881
O 1.9043 0.4612 0.3220
N -1.6503 0.3773 0.4571
C -3.0049 2.4167 3.9395
H 0.5279 2.2107 2.1260
H 3.1120 -3.2743 -4.5608
N -2.4091 1.1709 1.2242
F -3.6757 3.3815 4.5602
C 1.8382 -0.8663 -2.7912
C 2.3245 -2.8316 -3.9552
C 0.9592 -3.0134 -1.8744
C 1.9788 -3.7122 -2.7672
H 0.7658 -3.5864 -0.9672
C 0.7637 0.0977 0.0815
C -1.3783 4.0421 3.2346
H -0.9947 4.4866 2.3221
F -2.2408 1.8164 4.8667
N -2.2768 2.9481 2.8544

Structure: CN(c1cc(C(=O)N[C@H]2CCCOC2)n[nH]1)C(F)(F)F

18
C6H9FO2
H 1.2956 -1.0313 -0.9277
O 0.4732 -0.9430 1.7713
C -1.5092 0.7000 0.0301
C 0.8143 -0.1854 -0.4271
H 0.8188 1.0867 -2.1720
C 1.1869 1.0975 -1.1472
F -2.8149 0.3012 0.2817
H -1.0818 -1.0442 -1.1163
H -1.5126 -1.4085 1.5722
C -0.6117 -1.4400 0.9675
H -1.5322 1.3788 -0.8199
H -0.3941 -2.4710 0.6889
O 2.3122 0.2914 1.4432
H 2.2687 1.2041 -1.1657
H 0.7820 1.9727 -0.6416
C 1.3248 -0.2204 1.0045
H -1.1523 1.2363 0.9115
C -0.6677 -0.5250 -0.2533

Structure: C[C@H]1C(=O)OC[C@H]1CF